**Computed enthalpies of homolysis (gas phase, 298.15 K, some bonds left out, from a machine-learned potential, ±0.5 kcal/mol)**

**CSC1CCN(N(C)C)C(=O)C1**

bond: radicals formed, enthalpy of homolysis (kcal/mol)
- C-H: CSC1[CH]CN(N(C)C)C(=O)C1 + [H] (hydrogen atom), 98.8
- C-H: [CH2]N(C)N1CCC(SC)CC1=O + [H] (hydrogen atom), 95.5
- C-H: [CH2]SC1CCN(N(C)C)C(=O)C1 + [H] (hydrogen atom), 93.6
- C-H: CSC1[CH]C(=O)N(N(C)C)CC1 + [H] (hydrogen atom), 93.3
- C-H: CS[C]1CCN(N(C)C)C(=O)C1 + [H] (hydrogen atom), 92.2
- C-H: CSC1C[CH]N(N(C)C)C(=O)C1 + [H] (hydrogen atom), 91.4
- C-S: [CH3] (methyl radical) + CN(C)N1CCC([S])CC1=O, 74.3
- C-S: C[S] + CN(C)N1CC[CH]CC1=O, 72.3
- C-N: C[N]N1CCC(SC)CC1=O + [CH3] (methyl radical), 69.9
- N-N: CSC1CC[N]C(=O)C1 + C[N]C, 68.7

**C=NC(=O)CCO**

- O-H: C=NC(=O)CC[O] + [H] (hydrogen atom), 107.5
- C-H: [CH]=NC(=O)CCO + [H] (hydrogen atom), 98.2
- C-O: [CH2]CC(=O)N=C + [OH] (hydroxyl radical), 96.0
- C-H: C=NC(=O)C[CH]O + [H] (hydrogen atom), 94.7
- C-H: C=NC(=O)[CH]CO + [H] (hydrogen atom), 94.4
- C-C: [CH2]C(=O)N=C + [CH2]O, 83.7
- C-N: C=[N] + O=[C]CCO, 74.8
- C-C: C=N[C]=O + [CH2]CO, 72.7

**O=C(OCBr)C(O)O**

- O-H: [O]C(O)C(=O)OCBr + [H] (hydrogen atom), 107.5
- C-H: O=C(O[CH]Br)C(O)O + [H] (hydrogen atom), 99.9
- C-O: O=[C]C(O)O + [O]CBr, 96.9
- C-C: O=[C]OCBr + O[CH]O, 90.8
- C-O: O=C([CH]O)OCBr + [OH] (hydroxyl radical), 83.8
- C-H: O=C(OCBr)[C](O)O + [H] (hydrogen atom), 82.9
- C-Br: [CH2]OC(=O)C(O)O + [Br] (bromine atom), 67.8

**Cc1ccc(COC2CCC(N(C)C)C2)cc1**

- C-H: Cc1[c]cc(COC2CCC(N(C)C)C2)cc1 + [H] (hydrogen atom), 112.4
- C-H: Cc1c[c]c(COC2CCC(N(C)C)C2)cc1 + [H] (hydrogen atom), 112.2
- C-C: [CH3] (methyl radical) + CN(C)C1CCC(OCc2cc[c]cc2)C1, 103.4
- C-H: Cc1ccc(COC2[CH]C(N(C)C)CC2)cc1 + [H] (hydrogen atom), 99.0
- C-C: Cc1cc[c]cc1 + [CH2]OC1CCC(N(C)C)C1, 98.8
- C-H: Cc1ccc(COC2C[CH]C(N(C)C)C2)cc1 + [H] (hydrogen atom), 98.1
- C-H: Cc1ccc(COC2[CH]CC(N(C)C)C2)cc1 + [H] (hydrogen atom), 97.1
- C-H: Cc1ccc(CO[C]2CCC(N(C)C)C2)cc1 + [H] (hydrogen atom), 94.2
- C-H: [CH2]N(C)C1CCC(OCc2ccc(C)cc2)C1 + [H] (hydrogen atom), 93.0
- C-H: Cc1ccc(COC2CC[C](N(C)C)C2)cc1 + [H] (hydrogen atom), 90.3
- C-H: [CH2]c1ccc(COC2CCC(N(C)C)C2)cc1 + [H] (hydrogen atom), 89.2
- C-O: Cc1ccc(C[O])cc1 + CN(C)C1C[CH]CC1, 84.5
- C-H: Cc1ccc([CH]OC2CCC(N(C)C)C2)cc1 + [H] (hydrogen atom), 82.5
- C-N: C[N]C1CCC(OCc2ccc(C)cc2)C1 + [CH3] (methyl radical), 78.3
- C-N: Cc1ccc(COC2C[CH]CC2)cc1 + C[N]C, 77.1
- C-O: [CH2]c1ccc(C)cc1 + CN(C)C1CCC([O])C1, 72.6